Calculated positions (Å) and forces (eV/Å, ±0.009), distorted molecules. Atoms in the order of the SMILES, hydrogens last

**COC(=O)COC(=O)/C=C\Cc1ccccc1**

Energy above the relaxed shape: 0.38 eV

atom x y z Fx Fy Fz
C1 -0.11 2.55 3.87 0.01 0.01 0.02
O2 0.18 3.29 2.67 0.01 0.01 -0.01
C3 -0.24 2.70 1.55 -0.03 -0.03 0.01
O4 -0.83 1.65 1.50 0.02 0.02 0.00
C5 0.11 3.56 0.35 -0.02 0.01 -0.04
O6 -0.23 2.91 -0.86 0.02 0.00 0.02
C7 0.56 1.84 -1.13 -0.04 0.01 -0.02
O8 1.52 1.56 -0.47 0.03 0.00 0.02
C9 0.04 1.14 -2.32 0.00 0.02 -0.01
C10 0.35 -0.12 -2.65 0.01 0.00 0.01
C11 1.24 -1.07 -1.91 0.02 -0.01 -0.01
C12 0.40 -2.07 -1.15 -0.11 -0.02 0.13
C13 0.34 -3.41 -1.54 -3.40 1.97 5.10
C14 -0.45 -4.32 -0.84 -0.06 0.09 0.12
C15 -1.18 -3.90 0.26 0.01 -0.05 -0.03
C16 -1.12 -2.57 0.66 0.01 -0.01 0.00
C17 -0.34 -1.66 -0.04 0.00 0.06 0.01
H18 -1.18 2.42 3.98 -0.02 0.00 0.00
H19 0.29 3.16 4.68 0.00 -0.01 0.00
H20 0.38 1.58 3.84 0.00 -0.01 0.00
H21 1.17 3.82 0.39 0.01 0.00 0.00
H22 -0.49 4.47 0.39 0.01 0.00 0.01
H23 -0.69 1.69 -2.90 0.01 -0.01 0.01
H24 -0.16 -0.53 -3.52 -0.01 -0.01 -0.01
H25 1.89 -0.53 -1.23 0.00 0.00 -0.01
H26 1.87 -1.60 -2.63 0.00 0.01 0.00
H27 0.84 -3.70 -2.30 3.53 -2.05 -5.30
H28 -0.49 -5.35 -1.16 0.01 0.01 -0.01
H29 -1.79 -4.61 0.81 -0.01 0.01 0.01
H30 -1.68 -2.23 1.52 0.00 0.00 0.00
H31 -0.30 -0.63 0.28 0.00 -0.01 0.00

**C[S@@](=O)/C=N/OC(=O)Cc1ccc(N)cc1**

Energy above the relaxed shape: 0.46 eV

atom x y z Fx Fy Fz
C1 0.64 2.42 -1.25 -0.10 -0.18 0.08
S2 2.38 2.02 -1.06 -4.30 -7.26 -0.29
O3 3.06 3.19 -1.01 4.63 7.63 0.11
C4 2.19 1.49 0.64 -0.14 -0.19 -0.05
N5 2.13 0.24 0.85 0.00 0.01 0.03
O6 1.95 -0.02 2.22 -0.02 -0.08 0.08
C7 1.47 -1.28 2.47 0.02 0.04 -0.02
O8 1.37 -1.60 3.62 0.00 -0.01 0.02
C9 1.06 -2.13 1.29 0.02 0.00 0.03
C10 -0.08 -1.52 0.51 -0.02 0.00 -0.02
C11 -1.14 -0.89 1.16 0.00 0.00 -0.03
C12 -2.18 -0.31 0.45 0.00 -0.01 0.00
C13 -2.20 -0.37 -0.95 0.02 -0.02 0.02
N14 -3.21 0.27 -1.68 -0.03 0.01 -0.02
C15 -1.15 -1.01 -1.60 -0.03 0.01 -0.01
C16 -0.11 -1.57 -0.88 0.01 0.00 0.04
H17 0.05 1.51 -1.15 -0.05 0.04 -0.01
H18 0.53 2.84 -2.25 0.00 0.00 -0.01
H19 0.36 3.17 -0.50 -0.02 0.00 0.00
H20 2.14 2.26 1.41 0.00 0.01 0.06
H21 0.79 -3.10 1.70 0.00 0.01 -0.01
H22 1.92 -2.26 0.63 0.00 0.00 0.00
H23 -1.15 -0.83 2.24 0.00 0.00 0.02
H24 -2.99 0.18 0.97 -0.01 0.00 0.00
H25 -3.37 -0.12 -2.59 0.00 0.00 0.01
H26 -4.08 0.38 -1.17 0.01 0.00 0.00
H27 -1.14 -1.06 -2.68 0.00 0.00 0.00
H28 0.71 -2.04 -1.41 0.01 -0.01 -0.01

**CC(C)C[C@@H](CO)C(=O)O**

Energy above the relaxed shape: 1.32 eV

atom x y z Fx Fy Fz
C1 -0.69 -2.70 -0.04 -0.67 0.11 1.48
C2 -0.76 -1.23 0.36 -0.61 0.82 -0.66
C3 -2.14 -0.64 -0.06 3.75 0.79 0.02
C4 0.35 -0.47 -0.39 1.34 -2.74 -0.40
C5 0.42 0.96 -0.16 -0.35 3.92 2.11
C6 0.60 1.37 1.33 -2.59 -1.38 -0.15
O7 0.67 2.73 1.55 -6.78 -2.37 2.32
C8 1.57 1.60 -0.84 0.94 -0.47 -2.86
O9 2.56 2.16 -0.43 -0.66 -0.08 0.66
O10 1.44 1.41 -2.20 2.11 1.75 -0.06
H11 -0.83 -2.84 -1.08 -0.53 0.07 -1.28
H12 0.28 -3.11 0.13 0.60 -0.33 0.54
H13 -1.46 -3.29 0.51 0.57 0.23 -0.36
H14 -0.64 -1.10 1.45 0.09 -0.25 -0.55
H15 -2.15 -0.63 -1.10 -0.56 -0.22 -1.56
H16 -2.31 0.34 0.28 0.31 1.50 0.39
H17 -2.88 -1.14 0.39 -3.11 -2.56 1.23
H18 0.35 -0.62 -1.50 -0.44 -0.30 0.91
H19 1.33 -0.94 -0.05 -0.82 0.53 -0.39
H20 -0.47 1.54 -0.51 0.55 -0.70 0.09
H21 1.41 0.81 1.72 1.16 -0.35 0.51
H22 -0.32 0.95 1.87 1.22 0.92 -0.48
H23 1.42 3.09 1.31 6.46 2.50 -2.18
H24 2.25 1.93 -2.57 -1.96 -1.39 0.66